## Electron affinities of radicals, computed (isolated molecules, 298.15 K, machine-learned potential, ±1.9 kJ/mol)

{"radical": "CC[N]c1nnc[nH]1", "anion": "CC[N-]c1nnc[nH]1", "electron_affinity_kj_per_mol": 185}
{"radical": "CCNC1=NN=C[N]1", "anion": "CCNc1nnc[n-]1", "electron_affinity_kj_per_mol": 242}